# Heats of reaction, computed (gas phase, 298.15 K, from a machine-learned potential, ±2 kJ/mol)

reaction: type; reaction enthalpy (kJ/mol)
- COC(C)(Cl)CCCl + Cl (hydrogen chloride) = COC(C)CCCl + ClCl (chlorine): reverse of the chlorination of a saturated carbon; 142.0
- C=CC(C)OC + Cl (hydrogen chloride) = COC(C)CCCl: reverse of the loss of hydrogen chloride; -65.8
- CC(CCN(C)C)OCCl + Cl (hydrogen chloride) = COC(C)CCN(C)C + ClCl (chlorine): reverse of the chlorination of a saturated carbon; 141.1
- CCC(C)OC + CN(C)C (trimethylamine) = COC(C)CCN(C)C + C (methane): reverse of the exchange of groups with methane; -17.0